**Calculated bonds broken and formed (isolated molecules, 298.15 K, bond dissociation enthalpies in kJ/mol, from a machine-learned potential, ±2 kJ/mol)**

C=NC(=O)CC(=O)O + N -> NO + C=NC(=O)CC=O; broken O-C in C=NC(=O)CC(=O)O 458, N-H in N 449; formed O-N in NO 266, C-H in C=NC(=O)CC=O 376; ΔH 907 - 642 = 265 kJ/mol